Computed conformers (isolated molecules, atoms numbered as in the SMILES, hydrogens last, ±0.004 eV)

**O=C1O[C@H](CO)C[C@@H]1CO**

| conformer | shape | relative energy (eV) |
| --- | --- | --- |
| 1 | O3-C4-C5-O6 63°; C4-C5-O6-H14 -60°; C7-C8-C9-O10 179°; C8-C9-O10-H20 55°; hydrogen bond O10-H···O1 2.11 Å | 0.000 |
| 2 | O3-C4-C5-O6 63°; C4-C5-O6-H14 -60°; C7-C8-C9-O10 -61°; C8-C9-O10-H20 -76° | 0.006 |
| 3 | O3-C4-C5-O6 180°; C4-C5-O6-H14 -175°; C7-C8-C9-O10 179°; C8-C9-O10-H20 55°; hydrogen bond O10-H···O1 2.11 Å | 0.063 |
| 4 | O3-C4-C5-O6 -64°; C4-C5-O6-H14 69°; C7-C8-C9-O10 -62°; C8-C9-O10-H20 54°; hydrogen bond O10-H···O6 2.10 Å | 0.063 |
| 5 | O3-C4-C5-O6 -61°; C4-C5-O6-H14 59°; C7-C8-C9-O10 -51°; C8-C9-O10-H20 -155° | 0.080 |

**N#CC[P@H]Cc1ccc(C(F)(F)F)cc1**

| conformer | shape | relative energy (eV) |
| --- | --- | --- |
| 1 | C2-C3-P4-C5 46°; C3-P4-C5-C6 68°; P4-C5-C6-C7 -105°; C8-C9-C10-F11 31° | 0.000 |
| 2 | C2-C3-P4-C5 -65°; C3-P4-C5-C6 -48°; P4-C5-C6-C7 -80°; C8-C9-C10-F11 -29° | 0.026 |
| 3 | C2-C3-P4-C5 -65°; C3-P4-C5-C6 -48°; P4-C5-C6-C7 -79°; C8-C9-C10-F11 -86° | 0.026 |
| 4 | C2-C3-P4-C5 47°; C3-P4-C5-C6 -166°; P4-C5-C6-C7 -82°; C8-C9-C10-F11 152° | 0.061 |
| 5 | C2-C3-P4-C5 -69°; C3-P4-C5-C6 -168°; P4-C5-C6-C7 -85°; C8-C9-C10-F11 28° | 0.119 |